## Tautomers, computed (isolated molecules, 298.15 K, from a machine-learned potential, ±3 kJ/mol)

| tautomer A | tautomer B | ΔH (A to B) (kJ/mol) | ΔG (A to B) (kJ/mol) | B at equilibrium (%) |
| --- | --- | --- | --- | --- |
| COc1ccc2nc(-c3ccccc3)[nH]c2c1 | COc1ccc2[nH]c(-c3ccccc3)nc2c1 | 0 | 0 | 53 |
| CNC(=O)c1cccc(N(C)C)c1 | CN=C(O)c1cccc(N(C)C)c1 | 59 | 62 | <1 |